Geometry (calculated, gas phase, Å, at the energy minimum)

36
C12H22O2
C -2.691 0.149 -0.601
H -2.487 0.535 -1.596
C -1.745 -0.936 -0.035
O 0.225 0.516 -2.602
C -2.981 -1.607 0.604
C 2.267 -0.038 1.820
C 2.511 1.677 0.023
H 1.612 -0.488 2.565
H -4.813 -0.450 -0.067
H 0.293 2.747 1.256
C 0.433 0.313 0.108
H -0.118 -1.382 1.300
C -3.860 -0.843 -0.411
H 1.995 2.369 -0.644
H -3.137 -1.232 1.616
H 1.499 -1.198 -4.001
H 1.644 2.599 2.379
H 3.086 0.451 2.348
C 1.523 0.980 0.959
H -1.376 -1.557 -0.854
H -0.067 1.087 -0.477
C 1.633 -1.401 -2.945
H 2.690 -1.379 -2.687
C 0.893 -0.373 -2.140
H -2.772 0.983 0.100
O 1.078 -0.588 -0.825
H -3.029 -2.694 0.615
H -1.006 0.091 1.678
C -0.601 -0.507 0.859
H 3.241 2.243 0.604
H 2.686 -0.834 1.205
H 0.215 1.598 2.597
H 1.255 -2.393 -2.703
H -4.023 -1.434 -1.312
H 3.053 0.956 -0.587
C 0.873 2.039 1.850

Structure: CC(=O)O[C@@H](CC1CCC1)C(C)(C)C

31
C11H18O2
C -0.776 -0.481 2.190
H -0.407 0.514 2.439
H -1.917 0.541 -1.016
C 0.171 0.187 -0.911
C 0.468 1.041 -2.105
H 3.598 0.808 1.020
H -0.393 1.335 -4.132
H 1.883 -0.425 -2.960
C -1.540 -0.453 0.844
O 1.207 0.388 0.083
C 3.170 -0.172 1.222
H -2.296 -1.845 2.975
H -0.564 -0.357 -3.483
H -2.307 -0.306 3.854
C -0.035 0.584 -3.445
O 2.262 -1.499 -0.565
H 0.191 -0.864 -1.203
H -1.574 -1.465 0.431
C -2.120 -0.774 2.890
H -3.753 -0.659 1.310
H 0.455 2.107 -1.916
H -2.997 0.882 1.764
H 3.952 -0.922 1.260
H 0.033 -1.201 2.305
H 2.074 1.265 -3.622
C 2.189 -0.526 0.144
H 2.655 -0.117 2.179
C -1.146 0.526 -0.241
C -2.831 -0.190 1.650
C 1.436 0.542 -3.137
H -1.085 1.537 0.173

Structure: CC(=O)O[C@@H](CC1CCC1)C1CC1

34
C14H18O2
H -0.391 -1.787 0.146
C 3.125 -0.509 1.780
H 0.865 2.361 0.537
H -4.613 0.668 1.015
C 1.495 1.555 0.891
H 3.762 -1.313 2.119
H -0.078 0.977 -1.087
C 3.239 0.758 2.347
C -2.942 -0.833 1.304
O 0.991 -0.619 -1.835
C -2.461 1.079 0.437
H -1.008 0.072 1.707
H -2.913 -1.424 2.217
C -1.629 -0.163 0.840
C 1.191 -1.172 -4.104
C 0.421 -0.445 -3.042
H 0.759 -0.956 -5.074
H 1.154 -2.242 -3.909
H -3.374 -1.434 0.503
H -3.508 1.002 2.359
H 3.964 0.938 3.129
H -1.454 -1.083 -1.080
H -2.749 1.024 -0.614
C 2.193 -0.742 0.777
C -3.588 0.569 1.363
C -0.809 -0.849 -0.230
H 2.511 2.777 2.333
C 1.370 0.290 0.325
H -2.042 2.063 0.640
H 2.235 -0.868 -4.076
C 0.328 0.033 -0.726
O -0.575 0.207 -3.227
C 2.423 1.790 1.901
H 2.108 -1.724 0.332

Structure: CC(=O)O[C@@H](CC1CCC1)c1ccccc1

31
C10H18O3
H -2.684 0.833 2.234
C -1.275 1.572 -1.337
H 0.661 -2.191 1.573
C 2.201 -0.005 1.002
H 2.180 -2.740 0.862
C -2.678 -0.247 2.100
C 1.221 -2.269 0.644
H -0.438 -1.004 -1.008
H -0.794 3.710 -1.131
H 2.458 0.959 0.562
C -1.577 3.000 -1.370
H 3.191 -1.602 -1.032
H 0.682 1.020 -1.920
H -2.373 3.365 -2.007
O -2.008 2.192 -0.272
C -1.991 -0.555 0.807
H 2.544 -0.109 -1.701
C 0.101 1.073 -0.998
O -2.514 -1.043 -0.163
H 1.609 0.173 1.899
H -1.885 0.910 -1.943
H -2.133 -0.689 2.931
C 2.268 -1.067 -1.260
H 3.131 -0.491 1.297
C 1.445 -0.894 0.016
H 0.670 -2.922 -0.035
O -0.693 -0.200 0.867
H 0.579 1.794 -0.333
H 1.721 -1.645 -2.006
C 0.076 -0.304 -0.348
H -3.695 -0.624 2.069

Structure: CC(=O)O[C@@H](C[C@@H]1CO1)C(C)(C)C

27
C8H15NO3
O -1.290 1.233 -1.992
H -1.332 2.344 -0.200
H -1.774 -0.691 -0.313
C 1.425 -0.936 2.334
H 0.466 -2.626 0.431
H 2.216 -1.207 1.623
C -2.670 1.434 -1.674
C -1.498 0.192 0.262
C -0.078 0.065 0.782
H -0.084 -3.017 2.070
H 1.624 0.067 2.707
N 0.100 -0.979 1.734
H 2.892 1.349 -2.355
O 0.789 -0.150 -0.376
H 1.461 -1.632 3.170
C 1.454 0.918 -0.853
H 2.651 -0.396 -2.044
C 2.169 0.575 -2.124
H -3.302 0.568 -1.828
H -3.077 2.384 -1.994
C -1.662 1.399 -0.618
H 1.425 0.521 -2.917
H -2.165 0.271 1.122
C -0.200 -2.317 1.245
H 0.237 1.001 1.240
H -1.228 -2.377 0.900
O 1.450 2.005 -0.332

Structure: CC(=O)O[C@@H](C[C@@H]1CO1)N(C)C

27
C8H15NO3
H -2.687 1.030 0.174
C 0.006 0.041 0.188
H 0.427 0.580 1.035
H -0.984 0.506 -1.664
O 1.138 -0.560 -0.532
H -2.123 -2.531 0.167
H 3.781 -1.358 -0.530
C -1.437 -1.846 -0.326
O 2.409 1.219 -0.006
N -0.839 -0.987 0.685
H 0.209 -1.108 2.485
H -2.384 3.161 1.449
O -2.256 2.926 -0.660
H 4.176 0.077 -1.488
C 3.384 -0.613 -1.218
H -0.692 -2.434 -0.873
C -1.691 2.917 0.655
C 2.284 0.137 -0.525
C -0.196 -1.774 1.726
C -1.859 1.675 -0.096
H 0.042 1.783 -1.025
C -0.680 1.015 -0.750
H 0.616 -2.401 1.339
H -0.703 3.354 0.728
H -2.009 -1.257 -1.038
H -0.936 -2.420 2.194
H 3.005 -1.132 -2.093

Structure: CC(=O)O[C@@H](C[C@H]1CO1)N(C)C